A distorted molecule: computed positions (Å), displacements from the relaxed shape (Å), forces (kcal/mol/Å, ±0.2) and work on the way back, half of force times distance (kcal/mol); atoms in the order of the SMILES, hydrogens last

O=C(CO)CC(=O)c1ccc(C(F)(F)F)cc1

{"atoms": ["O", "C", "C", "O", "C", "C", "O", "C", "C", "C", "C", "C", "F", "F", "F", "C", "C", "H", "H", "H", "H", "H", "H", "H", "H", "H"],
 "positions": [[-2.284, -0.234, 1.905], [-1.418, 0.001, 2.467], [-1.369, 1.092, 3.666], [-2.504, 1.829, 3.682], [0.017, -0.463, 2.222], [0.812, 0.057, 1.477], [1.661, 0.882, 1.988], [0.895, -0.134, -0.128], [1.808, 0.462, -0.881], [1.713, 0.338, -2.287], [0.66, -0.299, -2.929], [0.585, -0.495, -4.351], [1.373, 0.29, -5.048], [1.192, -1.698, -4.578], [-0.634, -0.903, -4.717], [-0.377, -0.929, -1.922], [-0.293, -0.738, -0.566], [-0.56, 1.599, 3.425], [-0.953, 0.58, 4.585], [-3.225, 1.496, 2.942], [0.622, -0.829, 3.16], [-0.288, -1.632, 1.938], [2.457, 0.951, -0.512], [2.559, 0.706, -2.852], [-1.162, -1.322, -2.469], [-1.096, -0.996, -0.064]],
 "displacements": [[0.048, -0.103, 0.064], [-0.069, -0.074, -0.052], [-0.003, -0.038, 0.072], [0.066, -0.004, 0.07], [0.067, 0.215, -0.096], [-0.06, -0.066, 0.074], [0.001, -0.027, 0.105], [0.12, -0.059, -0.057], [0.015, 0.01, -0.011], [-0.037, 0.039, -0.042], [-0.014, 0.068, -0.102], [-0.063, 0.08, -0.037], [0.118, -0.131, -0.081], [-0.088, 0.01, 0.079], [-0.036, -0.238, 0.068], [-0.026, -0.047, 0.123], [0.005, 0.004, 0.097], [-0.043, -0.203, -0.001], [0.234, -0.045, 0.034], [-0.088, 0.082, -0.01], [0.15, -0.056, -0.108], [-0.017, 0.026, 0.032], [-0.151, -0.026, -0.119], [0.022, 0.006, 0.014], [0.026, 0.06, 0.04], [0.014, 0.126, -0.004]],
 "forces": [[-342.2, -97.9, -226.4], [340.0, 152.4, 272.2], [-40.4, -108.6, -12.4], [-88.8, -4.2, -38.6], [-237.5, -329.7, 254.0], [336.1, 242.5, -258.3], [-37.9, -38.9, -37.8], [-81.3, -8.2, 127.9], [-165.0, -133.5, -146.4], [4.5, -2.3, -15.3], [-35.8, 0.0, 146.9], [34.2, -109.6, 6.7], [-36.5, 40.4, -21.4], [33.4, -28.4, 1.2], [-26.9, 63.1, -26.9], [70.4, 61.7, -74.3], [92.8, 15.2, -119.9], [85.4, 72.5, -34.8], [-34.9, 3.5, -5.8], [69.6, 19.2, 64.5], [-37.3, 36.9, -19.6], [18.8, 58.4, -4.9], [199.9, 142.4, 111.0], [-4.4, 7.0, -5.2], [-41.5, -22.8, -6.7], [-74.5, -30.9, 70.2]],
 "work": [[10.4], [24.4], [-1.7], [4.3], [55.6], [27.6], [1.5], [8.3], [1.1], [-0.2], [7.2], [5.6], [3.9], [1.6], [7.9], [6.9], [5.6], [9.2], [4.3], [2.6], [2.8], [-0.5], [23.5], [0.1], [1.4], [2.6]]}

Sum of the work: 216.0 kcal/mol. Energy above the relaxed shape: 197.0 kcal/mol